Enthalpies of homolysis (calculated, isolated molecules, 298.15 K, some bonds left out, ±0.5 kcal/mol)

**CN(C)CC(Cl)C(=O)O**

| bond | radicals formed | enthalpy of homolysis (kcal/mol) |
| --- | --- | --- |
| C-C | [CH2]N(C)C + O=C(O)[CH]Cl | 74.8 |
| C-Cl | CN(C)C[CH]C(=O)O + [Cl] | 75.2 |
| C-N | [CH3] + C[N]CC(Cl)C(=O)O | 78.9 |
| C-N | C[N]C + [CH2]C(Cl)C(=O)O | 80.3 |
| C-C | CN(C)C[CH]Cl + O=[C]O | 87.9 |
| C-H | CN(C)C[C](Cl)C(=O)O + [H] | 90.9 |
| C-H | [CH2]N(C)CC(Cl)C(=O)O + [H] | 94.1 |
| O-H | CN(C)CC(Cl)C([O])=O + [H] | 105.6 |
| C-O | CN(C)CC(Cl)[C]=O + [OH] | 110.5 |

**Clc1nc(Cc2ccccc2)co1**

| bond | radicals formed | enthalpy of homolysis (kcal/mol) |
| --- | --- | --- |
| C-H | Clc1nc([CH]c2ccccc2)co1 + [H] | 81.1 |
| C-C | [CH2]c1coc(Cl)n1 + [c]1ccccc1 | 91.3 |
| C-Cl | [Cl] + [c]1nc(Cc2ccccc2)co1 | 98.4 |
| C-C | Clc1n[c]co1 + [CH2]c1ccccc1 | 99.0 |
| C-H | Clc1nc(Cc2[c]cccc2)co1 + [H] | 111.9 |
| C-H | Clc1nc(Cc2c[c]ccc2)co1 + [H] | 112.5 |
| C-H | Clc1nc(Cc2cc[c]cc2)co1 + [H] | 112.9 |
| C-H | Clc1nc(Cc2ccccc2)[c]o1 + [H] | 121.9 |